**Computed bond lengths and angles (gas phase, atoms numbered as in the SMILES, hydrogens last)**

COC(=O)N1CCC[C@@H]2CCOC[C@H]21:

bond: length (Å)
C1-O2: 1.429
O2-C3: 1.352
C3=O4: 1.213
C3-N5: 1.360
N5-C6: 1.457
C6-C7: 1.526
C7-C8: 1.546
C8-C9: 1.521
C9-C10: 1.522
C10-C11: 1.521
C11-O12: 1.417
O12-C13: 1.415
C13-C14: 1.524
C14-N5: 1.463
C14-C9: 1.526
C1-H15: 1.086
C1-H16: 1.087
C1-H17: 1.084
C6-H18: 1.085
C6-H19: 1.091
C7-H20: 1.090
C7-H21: 1.090
C8-H22: 1.091
C8-H23: 1.093
C9-H24: 1.096
C10-H25: 1.093
C10-H26: 1.092
C11-H27: 1.098
C11-H28: 1.088
C13-H29: 1.086
C13-H30: 1.099
C14-H31: 1.094

angle: value (degrees)
C1-O2-C3: 113.7
O2-C3-O4: 123.2
O2-C3-N5: 111.2
O4-C3-N5: 125.6
C3-N5-C6: 117.8
C3-N5-C14: 121.8
C6-N5-C14: 117.6
N5-C6-C7: 110.5
C6-C7-C8: 111.5
C7-C8-C9: 111.1
C8-C9-C10: 114.6
C8-C9-C14: 110.2
C10-C9-C14: 107.9
C9-C10-C11: 109.8

COC(=O)N1CCCC[C@@H](CN2CC[C@H]([N+](=O)[O-])SC2)C1:

bond: length (Å)
C1-O2: 1.429
O2-C3: 1.356
C3=O4: 1.213
C3-N5: 1.356
N5-C6: 1.455
C6-C7: 1.526
C7-C8: 1.530
C8-C9: 1.529
C9-C10: 1.525
C10-C11: 1.524
C11-N12: 1.458
N12-C13: 1.466
C13-C14: 1.520
C14-C15: 1.528
C15-N16: 1.514
N16=O17: 1.221
N16-O18: 1.220
C15-S19: 1.804
S19-C20: 1.832
C10-C21: 1.531
C21-N5: 1.452
C20-N12: 1.444
C1-H22: 1.085
C1-H23: 1.087
C1-H24: 1.086
C6-H25: 1.087
C6-H26: 1.094
C7-H27: 1.093
C7-H28: 1.091
C8-H29: 1.094
C8-H30: 1.091
C9-H31: 1.090
C9-H32: 1.096
C10-H33: 1.094
C11-H34: 1.094
C11-H35: 1.102
C13-H36: 1.090
C13-H37: 1.100
C14-H38: 1.088
C14-H39: 1.090
C15-H40: 1.086
C20-H41: 1.086
C20-H42: 1.087
C21-H43: 1.092
C21-H44: 1.088

angle: value (degrees)
C1-O2-C3: 113.6
O2-C3-O4: 123.0
O2-C3-N5: 111.4
O4-C3-N5: 125.6
C3-N5-C6: 118.3
C3-N5-C21: 121.6
C6-N5-C21: 119.7
N5-C6-C7: 112.7
C6-C7-C8: 114.1
C7-C8-C9: 113.8
C8-C9-C10: 115.8
C9-C10-C11: 111.5
C9-C10-C21: 113.0
C11-C10-C21: 108.3